Reaction energies (computed, gas phase, 298.15 K, machine-learned potential, ±2 kJ/mol)

reaction	ΔH (kJ/mol)	ΔG (kJ/mol)
N#CCSC(=O)CF + ClCl ⇌ N#CC(Cl)SC(=O)CF + Cl	-87	-85
N#CCSC(=O)CF + OO ⇌ N#CCS(=O)C(=O)CF + O	-159	-155
N#CCSC(=O)CF + O ⇌ NC(=O)CSC(=O)CF	-93	-44
N#CCSC(=O)CF + C ⇌ C#N + CCSC(=O)CF	18	17